# Computed geometry (isolated molecules, Å, at the energy minimum)

## C[S@@](=O)/C=C/C=C\C=O, C6H8O2S

17
C6H8O2S
C 3.2482 -0.4068 -0.0584
S 2.0573 -0.1404 -1.3812
O 1.4488 -1.4527 -1.6889
C 0.8886 0.7576 -0.3963
C -0.3447 0.2632 -0.2383
C -1.3714 0.9686 0.5055
C -2.6263 0.5347 0.7365
C -3.1739 -0.7444 0.2685
O -4.3136 -1.0850 0.5064
H 4.0756 -0.9637 -0.4903
H 2.7640 -0.9835 0.7261
H 3.5967 0.5555 0.3127
H 1.2092 1.7195 -0.0136
H -0.5491 -0.7003 -0.6890
H -1.0849 1.9338 0.9076
H -3.3147 1.1438 1.3071
H -2.5097 -1.3999 -0.3143

Rotational constants (GHz): 3.542, 0.519, 0.478

## C[S@@](=O)/C=C\C=C/C=O, C6H8O2S

17
C6H8O2S
C 1.6988 -2.3082 1.4379
S 1.7173 -0.5098 1.5251
O 2.4529 -0.0370 0.3311
C -0.0295 -0.3151 1.3140
C -0.6875 0.3621 0.3569
C -0.0823 1.0413 -0.7758
C -0.7728 1.6413 -1.7692
C -2.2357 1.7115 -1.9183
O -3.0562 1.1519 -1.2186
H 1.0708 -2.7073 2.2318
H 2.7280 -2.6302 1.5745
H 1.3310 -2.5998 0.4571
H -0.5780 -0.7571 2.1390
H -1.7651 0.4055 0.4309
H 0.9970 1.0665 -0.8100
H -0.2134 2.1426 -2.5488
H -2.5753 2.3417 -2.7577

Rotational constants (GHz): 3.646, 0.615, 0.558

## CC(=O)[C@@H]1CCSC[C@@H]1C(=O)OC[C@](C)(CC=O)c1ccnnc1, C17H22N2O4S

46
C17H22N2O4S
C 0.5786 -1.5898 -2.2361
C -0.7059 -1.3169 -1.4967
O -1.4250 -0.3893 -1.8022
C -1.0987 -2.2883 -0.3907
C -2.3704 -1.8468 0.3240
C -2.8940 -2.9109 1.2756
S -1.7148 -3.3006 2.5864
C -0.3359 -3.7640 1.5212
C 0.0586 -2.6455 0.5588
C 0.6327 -1.4860 1.3547
O 1.3034 -1.6140 2.3437
O 0.3528 -0.2950 0.7978
C 0.8791 0.8415 1.5016
C 0.6039 2.0963 0.6752
C 1.1172 3.2810 1.5069
C -0.9093 2.2032 0.4692
C -1.4355 3.4496 -0.1870
O -0.7663 4.3429 -0.6459
C 1.3705 1.9879 -0.6334
C 0.7941 1.9207 -1.8836
C 1.6403 1.7867 -2.9835
N 2.9628 1.7015 -2.9055
N 3.5347 1.7619 -1.7009
C 2.7707 1.9060 -0.6243
H 0.5652 -1.0703 -3.1892
H 1.4193 -1.2132 -1.6505
H 0.7298 -2.6575 -2.3920
H -1.3204 -3.2225 -0.9277
H -3.1279 -1.6210 -0.4271
H -2.1797 -0.9238 0.8732
H -3.1428 -3.8271 0.7349
H -3.7959 -2.5684 1.7801
H 0.4953 -3.9956 2.1825
H -0.5969 -4.6604 0.9564
H 0.8977 -3.0142 -0.0410
H 1.9458 0.6978 1.6642
H 0.3917 0.9051 2.4758
H 0.5188 3.3842 2.4133
H 2.1528 3.1302 1.8085
H 1.0508 4.2032 0.9379
H -1.2934 1.3553 -0.1082
H -1.4071 2.1345 1.4432
H -2.5386 3.4983 -0.2370
H -0.2727 1.9473 -2.0397
H 1.2378 1.7351 -3.9861
H 3.3271 1.9509 0.3032

Rotational constants (GHz): 0.371, 0.157, 0.149

## C#C[C@@]1(Cl)C[C@@H]2NC[C@H]2C[C@@H]1NC(=O)N[C@@H]1CCCN[C@H]1OC, C16H25ClN4O2

48
C16H25ClN4O2
C -2.0333 5.2096 0.8078
C -1.5258 4.1228 0.9183
C -0.9147 2.8023 1.0380
Cl 0.3938 2.9557 2.2907
C -1.9416 1.7661 1.5608
C -2.9182 1.6002 0.4227
N -3.8914 0.4954 0.2499
C -3.6317 0.5999 -1.2270
C -2.2364 1.1237 -0.8433
C -1.3158 2.1649 -1.4229
C -0.2537 2.4335 -0.3253
N 0.5736 1.2535 -0.1356
C 1.5399 0.9677 -1.0744
O 1.6221 1.5526 -2.1426
N 2.3972 -0.0429 -0.7266
C 2.2315 -0.9694 0.3777
C 3.5058 -1.7883 0.5576
C 3.7024 -2.7834 -0.5830
C 2.4631 -3.6593 -0.7205
N 1.2261 -2.8976 -0.8762
C 1.0230 -1.8934 0.1466
O 0.7618 -2.4918 1.3903
C -0.4642 -3.2025 1.4115
H -2.4747 6.1711 0.7163
H -2.3760 2.1462 2.4848
H -1.4349 0.8236 1.7702
H -3.3996 2.5667 0.2232
H -4.8377 0.7327 0.5222
H -3.7044 -0.3382 -1.7714
H -4.2442 1.3687 -1.7075
H -1.6504 0.2428 -0.5750
H -1.8455 3.0934 -1.6416
H -0.7830 1.8513 -2.3178
H 0.3656 3.2809 -0.6250
H 0.8232 1.0532 0.8196
H 3.0465 -0.2714 -1.4584
H 2.0548 -0.4101 1.2993
H 3.4146 -2.3380 1.4949
H 4.3571 -1.1130 0.6495
H 4.5807 -3.4008 -0.3890
H 3.8883 -2.2655 -1.5288
H 2.3584 -4.2742 0.1756
H 2.5505 -4.3361 -1.5691
H 1.1704 -2.4692 -1.7905
H 0.1664 -1.2871 -0.1677
H -0.5933 -3.5720 2.4243
H -0.4496 -4.0349 0.7089
H -1.2971 -2.5395 1.1585

Rotational constants (GHz): 0.376, 0.159, 0.142

## C#CC(F)(F)[C@@H]1[C@@H]2SCSC[C@@H]2C[C@]1(/C=N/O)P(C)C, C13H18F2NOPS2

38
C13H18F2NOPS2
C 0.7795 1.0796 -4.4161
C 0.2426 0.4983 -3.5105
C -0.4057 -0.1703 -2.3760
F -0.0982 -1.4901 -2.4001
F -1.7633 -0.1004 -2.5524
C -0.0677 0.4833 -1.0468
C 1.4173 0.7327 -0.7586
S 2.3909 -0.7938 -0.9412
C 3.9138 -0.2164 -0.1734
S 3.7566 0.1515 1.5804
C 2.6254 1.5467 1.4056
C 1.3199 1.2525 0.6809
C 0.3838 0.2542 1.3510
C -0.6854 -0.0974 0.2788
C -1.9926 0.5951 0.5002
N -2.3009 1.1144 1.6225
O -3.5941 1.6681 1.5617
P -0.9120 -1.9811 0.3854
C -1.4477 -2.0758 2.1422
C -2.5640 -2.2759 -0.3727
H 1.2506 1.5772 -5.2277
H -0.4931 1.4862 -1.1634
H 1.8259 1.4806 -1.4404
H 4.3013 0.6566 -0.7010
H 4.6316 -1.0278 -0.2713
H 3.1560 2.3556 0.8988
H 2.4126 1.8810 2.4211
H 0.7984 2.2154 0.6063
H 0.9572 -0.6350 1.6182
H -0.0787 0.6533 2.2503
H -2.7004 0.6366 -0.3247
H -3.7049 2.0302 2.4434
H -2.2400 -1.3674 2.3860
H -0.6054 -1.9180 2.8125
H -1.8164 -3.0892 2.3038
H -3.3520 -1.6542 0.0532
H -2.5306 -2.1363 -1.4496
H -2.8102 -3.3201 -0.1766

Rotational constants (GHz): 0.328, 0.244, 0.191

## C(=N/c1csc2c1OCCCCC2)/[C@@H]1C[C@@H]2CNCO[C@H]2C1, C17H24N2O2S

46
C17H24N2O2S
C -1.5289 -0.5010 -1.6100
N -2.5871 -0.3171 -0.9236
C -2.5493 -0.5477 0.4646
C -3.3007 -1.4771 1.1193
S -3.0596 -1.3965 2.8173
C -1.9546 -0.0813 2.6924
C -1.7781 0.2506 1.3765
O -0.9387 1.2313 0.9225
C -1.5412 2.5334 0.8908
C -2.0254 2.9909 2.2517
C -0.9546 2.9938 3.3405
C -0.3390 1.6359 3.6965
C -1.3569 0.5186 3.9347
C -0.1984 -1.0247 -1.1707
C 0.9426 0.0013 -1.4201
C 2.1236 -0.8866 -1.7720
C 3.3605 -0.3309 -2.4528
N 4.2115 -1.4351 -2.9109
C 3.4863 -2.4085 -3.6794
O 2.3292 -2.9542 -3.0372
C 1.4676 -1.8898 -2.7072
C 0.2020 -2.2997 -1.9772
H -1.6096 -0.2726 -2.6747
H -3.9748 -2.1971 0.6886
H -0.7533 3.1881 0.5196
H -2.3631 2.5283 0.1696
H -2.8722 2.3754 2.5606
H -2.4144 4.0046 2.1302
H -1.4039 3.4118 4.2447
H -0.1509 3.6768 3.0532
H 0.3671 1.3238 2.9302
H 0.2305 1.7636 4.6188
H -2.1631 0.8958 4.5726
H -0.8749 -0.2812 4.5013
H -0.2401 -1.2617 -0.1092
H 0.6934 0.6420 -2.2725
H 1.0899 0.6422 -0.5550
H 2.4355 -1.4383 -0.8772
H 3.9469 0.3186 -1.8041
H 3.0677 0.2558 -3.3289
H 4.6370 -1.8879 -2.1120
H 3.1672 -1.9320 -4.6126
H 4.1312 -3.2533 -3.8998
H 1.2000 -1.3543 -3.6340
H -0.5843 -2.6311 -2.6544
H 0.4271 -3.1229 -1.3004

Rotational constants (GHz): 0.474, 0.137, 0.122